Geometry of NC(=O)[C@@]1([C@@H](Cl)Cc2snnc2C[C@@H]2CO2)CCC[C@H](NO)CC1, C15H23ClN4O3S, computed (gas phase, Å, at the energy minimum):

Rotational constants (GHz): 0.254, 0.164, 0.150

47
NC(=O)[C@@]1([C@@H](Cl)Cc2snnc2C[C@@H]2CO2)CCC[C@H](NO)CC1 C15H23ClN4O3S
C 0.51 -1.97 0.91
H -0.70 0.32 -2.47
H -1.21 -0.04 0.48
C 2.59 1.22 -0.04
C 2.74 -0.27 -0.08
H -2.12 -2.24 -0.01
H 0.89 3.29 2.95
N -3.44 0.86 -2.54
C 1.77 -1.09 -0.95
H -2.21 -3.42 -1.30
N 2.44 3.37 0.79
H -0.11 -0.34 2.09
H 0.68 0.63 4.55
C -2.66 0.03 -1.61
H -0.33 2.15 4.83
H -3.12 0.22 -0.64
H 2.68 -0.66 0.93
C -1.23 0.56 -1.55
C 0.29 1.56 4.16
N 2.58 3.64 -0.46
H 3.12 2.03 3.08
S 2.72 2.26 -1.38
H -1.30 1.65 -1.51
O 0.99 -3.09 0.95
C -2.77 -1.46 -1.93
H -2.51 -1.61 -2.98
C 1.01 2.22 3.07
H 2.26 0.56 2.62
C 0.31 -1.24 -0.45
H 3.74 -0.50 -0.44
C 2.45 2.03 1.07
H 0.09 -3.21 -1.23
C 2.28 1.64 2.50
H 0.34 -1.81 2.90
H 0.20 0.86 0.03
O -0.20 1.49 2.81
O -2.98 0.60 -3.88
C -1.91 -2.39 -1.08
H -0.28 -1.95 -2.40
H -4.39 0.48 -2.55
C -0.47 0.08 -0.31
N 0.17 -1.31 2.04
C -0.41 -2.25 -1.36
H 2.17 -2.10 -0.99
Cl 1.88 -0.51 -2.65
H -3.82 -1.75 -1.82
H -2.73 1.47 -4.18